# Calculated dissociation curves (gas phase, molecules kept rigid in the shapes that they have in contact, zero with the same shapes far apart, ±0.1 kcal/mol)

## C#CC(=O)O and uracil (O=c1cc[nH]c(=O)[nH]1), H···O

| distance (Å) | energy (kcal/mol) |
| --- | --- |
| 1.25 | -4.1 |
| 1.45 | -17.3 |
| 1.65 | -20.0 |
| 1.85 | -18.6 |
| 2.05 | -15.9 |
| 2.35 | -11.8 |
| 2.65 | -8.6 |
| 3.15 | -5.0 |
| 3.65 | -3.1 |
| 4.65 | -1.4 |
| 5.65 | -0.7 |
| 7.65 | -0.3 |

## [C-]#[N+]CC=O and methanol (CO), C···O

| distance (Å) | energy (kcal/mol) |
| --- | --- |
| 2.35 | -3.2 |
| 2.55 | -5.7 |
| 2.75 | -6.2 |
| 2.95 | -5.9 |
| 3.15 | -5.2 |
| 3.45 | -4.1 |
| 3.75 | -3.1 |
| 4.25 | -1.9 |
| 4.75 | -1.2 |
| 5.75 | -0.5 |
| 6.75 | -0.2 |
| 8.75 | -0.1 |

## CS(=O)(=O)CN and chloromethane (CCl), N···Cl

| distance (Å) | energy (kcal/mol) |
| --- | --- |
| 3.10 | -2.2 |
| 3.30 | -4.6 |
| 3.50 | -5.1 |
| 3.70 | -4.8 |
| 3.90 | -4.2 |
| 4.20 | -3.3 |
| 4.50 | -2.5 |
| 5.00 | -1.5 |
| 5.50 | -1.0 |
| 6.50 | -0.4 |
| 7.50 | -0.2 |
| 9.50 | -0.1 |